## Reaction energies, computed (isolated molecules, 298.15 K, ±0.5 kcal/mol)

reaction	ΔH (kcal/mol)
CS(=O)CCO + ClCl (chlorine) = CS(=O)C(Cl)CO + Cl (hydrogen chloride)	-28.3
CS(=O)CCO = CS(=O)CC=O + [H][H] (hydrogen)	21.7
CS(=O)CCO + C (methane) = CCO (ethanol) + CS(C)=O (dimethyl sulfoxide)	5.4
CS(=O)CCO + C (methane) = CCS(C)=O + CO (methanol)	7.6
CS(=O)CCS + ClCl (chlorine) = CS(=O)C(Cl)CS + Cl (hydrogen chloride)	-28.5
CS(=O)CCS + C (methane) = CCS + CS(C)=O (dimethyl sulfoxide)	3.1
CS(=O)CCS + C (methane) = CCS(C)=O + CS (methanethiol)	3.1
CS(=O)CCS + ClCl (chlorine) = O=S(CCl)CCS + Cl (hydrogen chloride)	-24.6